## Calculated reaction energies (gas phase, 298.15 K, ±0.6 kcal/mol)

reaction	type	ΔH (kcal/mol)	Gibbs energy of reaction (kcal/mol)
CSCCCCC=O + ClCl ⇌ CSC(Cl)CCCC=O + Cl	chlorination of a saturated carbon	-29.8	-28.7
CSCCCCCl ⇌ C=CCCSC + Cl	loss of hydrogen chloride	15.4	4.0
CSCCCCN(C)C + C ⇌ CCCCN(C)C + CSC	exchange of groups with methane	4.0	1.6